Geometry (calculated, gas phase, Å, at the energy minimum):

26
C11H13NO
H -2.557 0.302 3.744
O -3.493 0.451 3.910
H -5.097 0.956 2.789
H 0.415 -0.048 1.116
C 3.873 -1.310 -0.798
C 0.384 0.122 -1.007
H 2.401 -0.754 0.645
C 2.637 -0.818 -0.407
H 5.165 -1.783 -2.450
C 3.282 -0.990 -3.108
H -3.224 2.438 2.184
N -1.953 0.912 1.612
H 1.328 -0.179 -3.462
H 3.527 -1.054 -4.158
C -0.130 0.247 0.229
C -1.458 0.789 0.444
H -4.198 -0.440 2.177
H 4.584 -1.626 -0.048
C -4.099 0.548 2.639
C 2.043 -0.496 -2.715
H -2.017 1.093 -0.450
C 1.701 -0.403 -1.363
H -0.232 0.439 -1.844
C 4.201 -1.398 -2.150
H -3.788 1.551 0.747
C -3.295 1.452 1.721

Structure: OCC/N=C/C=C/c1ccccc1

26
C11H13NO
C -1.291 -2.802 -0.779
H 2.436 3.029 -0.988
H 1.254 0.906 3.311
C 0.970 1.867 0.064
C -2.668 -3.276 -0.351
H -0.316 0.802 1.415
H -1.323 0.886 -2.363
O -3.563 -3.282 -1.443
H -0.001 2.732 -1.673
H 0.162 -0.796 -0.215
H -0.592 -2.826 0.066
C 2.182 2.555 -0.048
C 0.644 1.284 1.293
H -0.924 -3.470 -1.561
N -1.422 -1.476 -1.355
H 4.000 3.152 0.914
C -0.667 0.769 -1.511
H 3.420 2.079 3.069
H -3.039 -2.633 0.454
H -2.613 -4.297 0.026
C 2.739 2.020 2.233
C -0.613 -0.575 -0.954
C 0.064 1.818 -1.094
C 3.064 2.624 1.022
C 1.524 1.357 2.366
H -3.427 -2.445 -1.898

Structure: OCC/N=C/C=C\c1ccccc1

26
C11H13NO
C -0.081 0.452 2.049
C 1.005 1.292 1.771
C -0.520 0.348 3.372
H 2.464 2.645 2.556
H 0.387 -2.382 -4.478
C -0.773 -0.316 1.016
H 1.363 1.398 0.756
C -0.457 -0.389 -0.289
C 0.155 -1.313 -4.513
H -1.747 -1.416 -4.613
C 1.629 1.999 2.787
C 0.104 1.056 4.391
H 1.669 2.438 4.891
H -0.064 0.312 -3.138
H 0.389 0.155 -0.687
H -2.117 -1.696 -0.753
H 0.940 -0.809 -5.074
H 1.013 -0.980 -2.567
H -1.630 -0.889 1.359
C 0.079 -0.772 -3.099
H -1.360 -0.296 3.598
C -1.254 -1.202 -1.198
H -0.251 0.962 5.408
C 1.181 1.884 4.102
O -1.058 -1.085 -5.199
N -1.065 -1.398 -2.446

Structure: OCC/N=C\C=C\c1ccccc1

17
C4H8BNO3
H 0.933 3.088 -0.145
C 0.729 -0.022 1.087
H 2.713 1.053 -0.864
H -0.308 0.143 -1.259
O 1.589 2.694 -0.724
O -1.074 -0.279 -1.704
H -0.259 -1.364 2.420
C 1.998 1.479 -0.164
B -1.706 -1.135 -0.880
O -2.801 -1.825 -1.324
H -2.999 -1.599 -2.235
H -1.969 -2.172 1.098
C -1.315 -1.451 0.616
H 2.487 1.626 0.808
C -0.323 -0.991 1.404
N 0.881 0.560 -0.039
H 1.424 0.195 1.906

Structure: OC/N=C/C=C\B(O)O